# Bonds broken and formed (calculated, gas phase, 298.15 K, bond dissociation enthalpies in kcal/mol, from a machine-learned potential, ±0.6 kcal/mol)

CN(C)c1coc(C(C)(C)C)n1 + chlorine (ClCl) → chloromethane (CCl) + CN(C)c1coc(C(C)(C)Cl)n1
Broken: C-C in CN(C)c1coc(C(C)(C)C)n1 73.8, Cl-Cl in chlorine (ClCl) 57.8
Formed: C-Cl in chloromethane (CCl) 83.6, C-Cl in CN(C)c1coc(C(C)(C)Cl)n1 68.3
ΔH = 131.6 - 151.9 = -20.3 kcal/mol